Conformers of CC(=O)C[C@H](O)[C@@H](O)CC(=O)O, calculated (isolated molecules, atoms numbered as in the SMILES, hydrogens last, machine-learned potential, ±0.4 kJ/mol)

conformer: shape | ΔE (kJ/mol)
1: C1-C2-C4-C5 161°; C2-C4-C5-O6 59°; C4-C5-O6-H19 -50°; C4-C5-C7-O8 176°; C5-C7-O8-H21 -40°; hydrogen bond O6-H···O3 1.93 Å; hydrogen bond O8-H···O6 2.11 Å | 0.0
2: C1-C2-C4-C5 -171°; C2-C4-C5-O6 -60°; C4-C5-O6-H19 60°; C4-C5-C7-O8 48°; C5-C7-O8-H21 85°; hydrogen bond O6-H···O3 2.03 Å; hydrogen bond O8-H···O11 1.93 Å | 0.5
3: C1-C2-C4-C5 -174°; C2-C4-C5-O6 -61°; C4-C5-O6-H19 61°; C4-C5-C7-O8 50°; C5-C7-O8-H21 -180°; hydrogen bond O6-H···O3 2.06 Å; hydrogen bond O8-H···O11 2.05 Å | 0.6
4: C1-C2-C4-C5 -168°; C2-C4-C5-O6 -58°; C4-C5-O6-H19 56°; C4-C5-C7-O8 64°; C5-C7-O8-H21 50°; hydrogen bond O6-H···O3 1.98 Å; hydrogen bond O8-H···O6 2.24 Å | 2.1
5: C1-C2-C4-C5 175°; C2-C4-C5-O6 -149°; C4-C5-O6-H19 -169°; C4-C5-C7-O8 175°; C5-C7-O8-H21 -175°; hydrogen bond O6-H···O8 2.14 Å; hydrogen bond O8-H···O11 2.04 Å | 5.6